Enthalpies of homolysis of OOC1CC(c2ccccc2)CO1, calculated (isolated molecules, 298.15 K, some bonds left out, from a machine-learned potential, ±0.6 kcal/mol):

bond	radicals formed	enthalpy of homolysis (kcal/mol)
O-O	hydroxyl radical, [OH] + [O]C1CC(c2ccccc2)CO1	45.4
C-O	[O]O + [CH]1CC(c2ccccc2)CO1	75.2
C-C	OOC1C[CH]CO1 + phenyl radical, [c]1ccccc1	101.2
O-H	[O]OC1CC(c2ccccc2)CO1 + hydrogen atom, [H]	88.6
C-H	OOC1[CH]C(c2ccccc2)CO1 + hydrogen atom, [H]	99.0
C-H	OOC1C[C](c2ccccc2)CO1 + hydrogen atom, [H]	85.8
C-H	OOC1CC(c2[c]cccc2)CO1 + hydrogen atom, [H]	112.8
C-H	OOC1CC(c2c[c]ccc2)CO1 + hydrogen atom, [H]	112.7
C-H	OOC1CC(c2cc[c]cc2)CO1 + hydrogen atom, [H]	113.1
C-H	OOC1CC(c2ccccc2)[CH]O1 + hydrogen atom, [H]	96.1